Computed electron affinities of radicals (gas phase, 298.15 K, ±0.4 kcal/mol):

radical	anion	electron affinity (kcal/mol)
C=CCOCC[NH]	C=CCOCC[NH-]	19.0
C=CCOCC[O]	C=CCOCC[O-]	47.5